Electron affinities of radicals, calculated (isolated molecules, 298.15 K, machine-learned potential, ±0.5 kcal/mol)

| radical | anion | electron affinity (kcal/mol) |
| --- | --- | --- |
| NC(=O)[CH]C(O)CC1CC1 | NC(=O)[CH-]C(O)CC1CC1 | 44.5 |
| NC(=O)[CH]C(O)CC(F)(F)F | NC(=O)[CH-]C(O)CC(F)(F)F | 51.2 |
| NC(=O)[CH]C(O)CC=O | NC(=O)[CH-]C(O)CC=O | 51.5 |
| NC(=O)[CH]C(O)CC(=O)OO | NC(=O)[CH-]C(O)CC(=O)OO | 58.9 |
| NC(=O)CC(O)[CH]C=O | NC(=O)CC(O)[CH-]C=O | 61.0 |
| NC(=O)CC(O)CC(=O)O[O] | NC(=O)CC(O)CC(=O)O[O-] | 64.6 |
| NC(=O)CC(O)[CH]C(=O)OO | NC(=O)CC(O)[CH-]C(=O)OO | 66.5 |
| NC(=O)CC([O])CC1CC1 | NC(=O)CC([O-])CC1CC1 | 67.1 |
| NC(=O)CC([O])CC=O | NC(=O)CC([O-])CC=O | 73.7 |
| NC(=O)CC([O])CC(F)(F)F | NC(=O)CC([O-])CC(F)(F)F | 74.8 |
| NC(=O)CC([O])CC(=O)OO | NC(=O)CC([O-])CC(=O)OO | 77.3 |
| [NH]C(=O)CC(O)CC1CC1 | [NH-]C(=O)CC(O)CC1CC1 | 77.9 |
| [NH]C(=O)CC(O)CC=O | [NH-]C(=O)CC(O)CC=O | 81.8 |
| [NH]C(=O)CC(O)CC(F)(F)F | [NH-]C(=O)CC(O)CC(F)(F)F | 82.4 |
| [NH]C(=O)CC(O)CC(=O)OO | [NH-]C(=O)CC(O)CC(=O)OO | 84.8 |